**Computed effects of one substituent (gas phase, 298.15 K, machine-learned potential, ±0.02 eV)**

**Addition of methanol to the carbonyl group with CO**

| substituent | molecule | product | reaction enthalpy (eV) |
| --- | --- | --- | --- |
| H | COC(=O)C=O | COC(=O)C(O)OC | -0.715 |
| oxiranyl | COC(=O)C(=O)C1CO1 | COC(=O)C(O)(OC)C1CO1 | -0.657 |
| carboxymethyl | COC(=O)C(=O)CC(=O)O | COC(=O)C(O)(CC(=O)O)OC | -0.623 |
| methyl | COC(=O)C(C)=O | COC(=O)C(C)(O)OC | -0.578 |
| 4-chlorophenyl | COC(=O)C(=O)c1ccc(Cl)cc1 | COC(=O)C(O)(OC)c1ccc(Cl)cc1 | -0.539 |
| dihydroxyboryl | COC(=O)C(=O)B(O)O | COC(=O)C(O)(OC)B(O)O | -0.533 |
| dimethylphosphino | COC(=O)C(=O)P(C)C | COC(=O)C(O)(OC)P(C)C | -0.510 |
| cyclopropyl | COC(=O)C(=O)C1CC1 | COC(=O)C(O)(OC)C1CC1 | -0.480 |

**Bond dissociation enthalpy**

| substituent | molecule | product | bond dissociation enthalpy (eV) |
| --- | --- | --- | --- |
| methylthio | CSCCCCCS | [CH2]SC + [CH2]CCCS | 3.526 |
| hydroxy | OCCCCCS | [CH2]O + [CH2]CCCS | 3.730 |
| methyl | CCCCCCS | [CH2]C + [CH2]CCCS | 3.835 |
| isopropyl | CC(C)CCCCCS | [CH2]C(C)C + [CH2]CCCS | 3.836 |
| aminomethyl | NCCCCCCS | [CH2]CN + [CH2]CCCS | 3.852 |
| benzyl | SCCCCCCc1ccccc1 | [CH2]CCCS + [CH2]Cc1ccccc1 | 3.883 |
| bromo | SCCCCCBr | [CH2]CCCS + [CH2]Br | 3.891 |
| nitro | O=[N+]([O-])CCCCCS | [CH2][N+](=O)[O-] + [CH2]CCCS | 3.935 |

| substituent | molecule | product | bond dissociation enthalpy (eV) |
| --- | --- | --- | --- |
| ethyl | C#Cc1ccc(CC)cc1 | C#Cc1[c]cc(CC)cc1 + [H] | 4.933 |
| phenyl | C#Cc1ccc(-c2ccccc2)cc1 | C#Cc1[c]cc(-c2ccccc2)cc1 + [H] | 4.938 |
| hydroxy | C#Cc1ccc(O)cc1 | C#Cc1[c]cc(O)cc1 + [H] | 4.942 |
| methylsulfinyl | C#Cc1ccc(S(C)=O)cc1 | C#Cc1[c]cc(S(C)=O)cc1 + [H] | 4.942 |
| ethynyl | C#Cc1ccc(C#C)cc1 | C#Cc1[c]cc(C#C)cc1 + [H] | 4.952 |
| methoxycarbonyl | C#Cc1ccc(C(=O)OC)cc1 | C#Cc1[c]cc(C(=O)OC)cc1 + [H] | 4.953 |
| trifluoromethyl | C#Cc1ccc(C(F)(F)F)cc1 | C#Cc1[c]cc(C(F)(F)F)cc1 + [H] | 4.970 |
| nitro | C#Cc1ccc([N+](=O)[O-])cc1 | C#Cc1[c]cc([N+](=O)[O-])cc1 + [H] | 4.977 |